**Isomers, calculated (isolated molecules, 298.15 K)**

C15H18O3S (±0.8 kcal/mol):

| isomer | relative enthalpy (kcal/mol) |
| --- | --- |
| O=C[C@H]1CCC[C@@H]2O[C@H](COc3ccccc3)S[C@H]12 | 32.7 |
| O=C(O)c1ccccc1OC/C=C\[C@H]1CCCCS1 | 23.6 |
| O=C(O)[C@H]1CSC[C@H]2Cc3ccccc3[C@]21CCO | 0.0 |

C15H14N6O3 (±0.3 kcal/mol):

| isomer | relative enthalpy (kcal/mol) |
| --- | --- |
| O=C(N[C@H]1CCCc2cc3nnccc3cc21)[C@H](O)c1nnon1 | 0.8 |
| O=C(N[C@H]1CCCc2cc3nnccc3cc21)[C@@H](O)c1nnon1 | 0.0 |

C14H27OPS (±0.3 kcal/mol):

| isomer | relative enthalpy (kcal/mol) |
| --- | --- |
| C[P@](CCCO)[C@H]1CCCC[C@H]2CSCC[C@@H]21 | 3.6 |
| C[P@](CCCO)[C@H]1CCCC[C@@H]2CSCC[C@@H]21 | 0.3 |
| C[P@](CCCO)[C@H]1CCCC[C@@H]2CSCC[C@H]21 | 0.1 |
| C[P@](CCCO)[C@H]1CCCC[C@H]2CSCC[C@H]21 | 0.0 |

C6H12O2 (±0.4 kcal/mol):

| isomer | relative enthalpy (kcal/mol) |
| --- | --- |
| CCCOC[C@H]1CO1 | 34.7 |
| C=CC(C)(OC)OC | 24.9 |
| CCO[C@H]1CCCO1 | 5.3 |
| C=CCCC(C)(O)O | 0.0 |

C9H10O (±0.2 kcal/mol):

| isomer | relative enthalpy (kcal/mol) |
| --- | --- |
| C/C=C\c1cccc(O)c1 | 2.0 |
| C/C=C/c1cccc(O)c1 | 0.0 |

C10H10O3 (±0.2 kcal/mol):

| isomer | relative enthalpy (kcal/mol) |
| --- | --- |
| CC(=O)O/C=C/Oc1ccccc1 | 1.0 |
| CC(=O)O/C=C\Oc1ccccc1 | 0.0 |

C10H12S (±0.2 kcal/mol):

| isomer | relative enthalpy (kcal/mol) |
| --- | --- |
| C(=C/c1cccs1)/CC1CC1 | 2.4 |
| C(=C\c1cccs1)/CC1CC1 | 0.0 |

C11H15Cl (±0.5 kcal/mol):

| isomer | relative enthalpy (kcal/mol) |
| --- | --- |
| ClC[C@@H]1C=C[C@H](C2CCC2)C=C1 | 44.1 |
| Cc1ccc(Cl)c(C(C)(C)C)c1 | 3.0 |
| C[C@H](CCl)CCc1ccccc1 | 2.7 |
| CC(C)(C)c1ccc(CCl)cc1 | 1.8 |
| CCC[C@H](Cl)c1ccc(C)cc1 | 0.6 |
| CCc1ccc(C(C)C)cc1Cl | 0.0 |